## Computed bonds broken and formed (gas phase, 298.15 K, bond dissociation enthalpies in kJ/mol, ±2 kJ/mol)

Clc1ccc(Cc2ccccc2)nn1 + [H][H] (hydrogen) → Cc1ccccc1 (toluene) + Clc1cccnn1: ΔH -21 kJ/mol
  broken: C-C in Clc1ccc(Cc2ccccc2)nn1 378, H-H in [H][H] (hydrogen) 435
  formed: C-H in Cc1ccccc1 (toluene) 375, C-H in Clc1cccnn1 459